Calculated heats of reaction (gas phase, 298.15 K, ±0.03 to 0.06 eV)

reaction: type, heat of reaction (eV), ΔG (eV)
C#CC(C)(CN(c1coc(F)n1)C1(C(=C)O)NCCO1)OCCO = C#CC(C)(CN(c1coc(F)n1)C1(C(=C)O)NCCO1)OCC=O + [H][H] (hydrogen): loss of hydrogen from the alcohol, 0.867, 0.477
C#CC(C)(CN(c1coc(F)n1)C1(C(=C)O)NCCO1)OCCO = C#CC(C)(CN(c1coc(F)n1)C1(C(=C)O)NCCO1)OC=C + O (water): loss of water, 0.306, -0.214
C#CC(C)Oc1cnc(C#Cc2cc(NC(C)=O)ncn2)nc1Cl + ClCl (chlorine) = C#CC(C)Oc1cnc(C#Cc2cc(NC(=O)CCl)ncn2)nc1Cl + Cl (hydrogen chloride): chlorination of a saturated carbon, -1.119, -1.057
C#CC(C)Oc1cnc(C#Cc2cc(NC(C)=O)ncn2)nc1Cl + O[N+](=O)[O-] (nitric acid) = C#CC(C)Oc1cnc(C#Cc2cc(NC(C)=O)nc([N+](=O)[O-])n2)nc1Cl + O (water): nitration of the aromatic ring with nitric acid, -1.088, -1.023
C#CC(CO)c1ncno1 + ClCl (chlorine) = C#CC(CO)c1nc(Cl)no1 + Cl (hydrogen chloride): chlorination of the aromatic ring, -1.092, -1.067
C#CC(CO)c1ncno1 = C#CC(=C)c1ncno1 + O (water): loss of water, 0.286, -0.210
C#CC(F)(F)c1[nH]c(CO)cc1C(C)C + ClCl (chlorine) = C#CC(F)(F)c1[nH]c(CO)cc1C(C)(C)Cl + Cl (hydrogen chloride): chlorination of a saturated carbon, -1.279, -1.206